# Computed geometry and vibrations of CO[C@H](C(C)C)n1ncnc1C, C8H15N3O (isolated molecules, Å, at the energy minimum)

Frequencies (harmonic, cm-1): 46, 58, 77, 110, 152, 160, 180, 209, 227, 241, 255, 308, 340, 374, 390, 433, 504, 522, 687, 697, 709, 806, 886, 902, 937, 962, 980, 986, 1011, 1020, 1071, 1122, 1150, 1167, 1187, 1190, 1207, 1222, 1243, 1269, 1311, 1325, 1354, 1377, 1405, 1408, 1414, 1428, 1436, 1483, 1489, 1494, 1497, 1499, 1501, 1510, 1517, 1522, 1535, 1568, 3019, 3028, 3034, 3037, 3052, 3061, 3086, 3107, 3114, 3123, 3127, 3140, 3154, 3163, 3269
Zero-point energy: 613.6 kJ/mol
Entropy at 298.15 K (vibrations below 60 cm^-1 counted as 60): 470.7 J/(mol K)
Rotational constants (GHz): 1.299, 0.769, 0.673

27
CO[C@H](C(C)C)n1ncnc1C C8H15N3O
H -0.260 1.654 0.337
H -3.011 -0.391 -1.208
H -1.278 -1.208 0.409
C -2.412 0.351 1.340
H -2.011 0.177 2.335
C 1.564 1.013 1.985
H 1.055 -2.109 0.673
H 1.296 2.072 2.006
H -2.170 1.155 -1.318
C -1.456 -0.140 0.261
C 1.375 -0.895 -1.054
N 2.168 -0.689 -2.093
C -0.118 0.570 0.410
H 1.879 0.696 2.974
O 0.439 0.220 1.642
H 1.960 -2.871 -0.655
H -1.395 -0.310 -1.913
H -2.595 1.422 1.224
H -3.370 -0.160 1.256
C 1.134 -2.211 -0.406
H 2.382 0.869 1.277
N 1.236 1.277 -1.484
N 0.808 0.271 -0.677
C -2.036 0.089 -1.129
C 2.042 0.645 -2.314
H 2.561 1.165 -3.100
H 0.215 -2.662 -0.779